Calculated geometry and vibrations (isolated molecules, Å, at the energy minimum)

**CC(=O)Oc1cccc2ccc(C(N)=O)cc12, C13H11NO3**

28
CC(=O)Oc1cccc2ccc(C(N)=O)cc12 C13H11NO3
H -3.0089 -3.5158 0.3156
O 0.4819 0.7395 -2.0418
C -0.8231 1.0377 -2.3015
H -1.2077 -0.5202 -3.6866
H -0.4531 0.8967 -4.3984
H 2.0050 2.7625 -1.5520
C 0.9675 1.0863 -0.7821
H 2.5083 1.9752 2.6431
H -2.6047 -1.9092 -0.1197
H -0.6173 -1.1182 -0.7281
O -1.5478 1.5781 -1.5151
C 0.6522 0.2692 0.3299
C 2.3534 2.4938 0.5786
H 1.3778 0.0364 3.6588
N -2.3187 -2.7866 0.2742
C -1.3998 -2.7925 1.2881
C 1.7919 2.1689 -0.6751
H -0.1195 -1.9294 3.4368
C -1.1947 0.5689 -3.6747
C 2.0774 1.7296 1.6821
H 3.0046 3.3521 0.6593
C -0.2074 -0.8496 0.2352
H -2.1762 0.9503 -3.9312
C -0.4893 -1.6085 1.3446
C 0.1023 -1.2947 2.5913
C 1.2251 0.6033 1.5832
C 0.9309 -0.2128 2.7058
O -1.3101 -3.7110 2.0796

Harmonic vibrations (cm^-1): 38, 53, 57, 73, 86, 98, 152, 184, 203, 282, 296, 310, 348, 422, 428, 449, 474, 515, 531, 539, 556, 560, 592, 611, 644, 683, 701, 745, 758, 775, 810, 857, 874, 892, 913, 917, 941, 986, 998, 1022, 1060, 1070, 1088, 1102, 1147, 1160, 1186, 1228, 1247, 1256, 1289, 1357, 1380, 1405, 1411, 1420, 1479, 1480, 1488, 1496, 1546, 1625, 1627, 1648, 1683, 1759, 1821, 3064, 3141, 3183, 3183, 3185, 3199, 3201, 3213, 3213, 3589, 3718
Zero-point energy: 5.872 eV
Entropy at 298.15 K (vibrations below 60 cm^-1 counted as 60): 515.0 J/(mol K)
Rotational constants (GHz): 0.618, 0.411, 0.261

**CNc1sc(Nc2cc(O)co2)cc1C#CN, C11H11N3O2S**

28
CNc1sc(Nc2cc(O)co2)cc1C#CN C11H11N3O2S
H -2.7700 1.4056 2.2019
C -0.3909 0.1281 1.6399
O -1.5521 -0.0588 -5.2527
C 0.6049 1.1750 -2.7384
H 2.3668 -0.7346 -0.0564
H -0.7637 -0.5009 -2.4588
H 0.2248 2.1840 -5.7320
H -0.9555 -0.5886 3.3947
N -1.3214 -0.0300 2.6381
C 0.8846 0.7714 -0.3984
N 1.3377 1.3709 -1.5825
C -2.1363 1.1016 3.0341
C 0.7432 -0.6387 1.4533
H -1.5419 1.9644 3.3489
H 1.7120 2.3037 -1.5017
C 0.1162 1.6208 -4.8273
O 0.9038 2.0034 -3.7527
C 1.3763 -2.5508 3.1455
H -2.7832 0.7965 3.8516
C 1.1067 -1.6751 2.3535
S -0.5849 1.3085 0.3969
H -1.9300 -0.7909 -4.7644
N 1.7468 -3.5647 3.9656
H 2.0714 -3.2713 4.8725
C -0.6503 0.5721 -4.4538
H 1.0738 -4.3105 4.0335
C -0.3452 0.2672 -3.0845
C 1.4565 -0.2585 0.2736

Harmonic vibrations (cm^-1): 14, 39, 41, 59, 80, 91, 130, 146, 149, 170, 205, 210, 239, 271, 305, 331, 337, 369, 401, 420, 424, 440, 471, 498, 524, 580, 596, 615, 635, 663, 670, 675, 682, 701, 734, 749, 776, 879, 898, 979, 1011, 1056, 1111, 1122, 1150, 1168, 1184, 1201, 1202, 1216, 1256, 1289, 1316, 1323, 1424, 1437, 1462, 1476, 1499, 1520, 1524, 1576, 1624, 1638, 1651, 1699, 2304, 3008, 3088, 3142, 3227, 3263, 3315, 3554, 3571, 3580, 3647, 3871
Zero-point energy: 5.697 eV
Entropy at 298.15 K (vibrations below 60 cm^-1 counted as 60): 568.1 J/(mol K)
Rotational constants (GHz): 0.763, 0.190, 0.175

**C=C[C@H](OC/C=C/S)C1CC1, C9H14OS**

25
C=C[C@H](OC/C=C/S)C1CC1 C9H14OS
H 2.9728 3.2076 1.7648
H 1.2855 0.7296 -1.8830
H -0.3035 -2.0368 1.8243
C 2.3447 0.2260 -0.1025
H -2.2074 -0.3993 1.7954
H -1.8646 2.6186 -1.4311
C -2.3297 -1.3239 1.2499
H -1.9235 -2.0525 -0.8022
C -1.2127 0.6248 -1.1955
C -1.4812 -1.5188 0.0284
H -1.6118 0.2865 -2.1463
C 1.6189 -0.1668 -1.3510
C -0.5350 -0.4234 -0.3637
H -1.4260 -3.3592 1.2699
H -3.3368 -1.7101 1.2349
C -1.1908 -2.3064 1.2703
C 2.5181 1.4991 0.2552
H -0.9422 2.2388 0.1257
O 0.5291 -1.0374 -1.0861
S 3.4632 1.9699 1.6592
H 2.2732 -0.7338 -2.0118
H 2.1197 2.3031 -0.3505
C -1.3454 1.8954 -0.8191
H 2.7294 -0.5773 0.5168
H -0.1440 0.0462 0.5481

Harmonic vibrations (cm^-1): 20, 41, 68, 89, 100, 124, 161, 173, 208, 266, 286, 345, 394, 396, 456, 492, 543, 686, 768, 778, 824, 834, 880, 914, 940, 944, 951, 967, 992, 997, 1023, 1036, 1052, 1074, 1098, 1132, 1139, 1160, 1200, 1219, 1224, 1250, 1302, 1308, 1316, 1324, 1349, 1396, 1436, 1464, 1476, 1497, 1520, 1671, 1689, 2721, 2995, 3021, 3094, 3137, 3144, 3148, 3151, 3154, 3169, 3174, 3230, 3233, 3243
Zero-point energy: 5.679 eV
Entropy at 298.15 K (vibrations below 60 cm^-1 counted as 60): 478.4 J/(mol K)
Rotational constants (GHz): 1.316, 0.463, 0.439

**CS[C@H]1CCCC[C@H]2C[C@H](/N=C\c3ccccc3)CC[C@@H]2C1, C20H29NS**

51
CS[C@H]1CCCC[C@H]2C[C@H](/N=C\c3ccccc3)CC[C@@H]2C1 C20H29NS
H -0.8533 -2.0937 -1.8802
H -3.4443 -1.0882 -3.1308
C 2.6584 -0.1139 5.0713
H 3.0622 0.7849 0.2972
H 1.0322 1.6300 3.8152
H -1.4870 4.1998 -3.1805
H -0.5852 -0.4712 -4.0093
C -0.6188 1.5850 -2.3902
H -2.8184 0.0148 -1.0242
H -2.3494 -2.2478 -3.8480
C -2.0542 -0.7007 -0.7215
C 1.2409 0.7298 3.2365
H 0.3410 -1.7933 -0.0148
H -0.9195 2.4334 -1.7685
H -1.0487 0.8971 0.2926
H 2.5225 -0.5703 -0.6862
C -2.3884 -1.3671 -3.2026
C 3.1658 -1.1223 5.8804
C 1.7501 -0.4045 4.0503
C 0.0731 -0.9001 0.5594
H 0.3837 -0.2955 -2.0992
H 3.8771 -0.8833 6.6582
C -1.8114 1.1407 -3.2437
H -3.1735 3.6924 -2.9100
C 2.1761 0.2757 -0.0850
C -2.3963 3.8434 -3.6580
H 1.0747 2.0938 -0.3599
C -1.6468 -0.2337 -3.9109
H 3.1337 -3.2221 6.3296
H 0.5910 -1.9633 3.1283
H -2.7367 4.5908 -4.3708
H 1.9572 -1.0500 1.5844
H 1.4793 -3.7487 4.5671
C 1.3518 1.2164 -0.9491
H 2.9712 0.9112 5.2242
S -2.1161 2.3292 -4.5906
C 1.8209 -2.7323 4.7030
H -2.4586 -2.6605 -1.5211
H -0.5405 -1.2344 1.4000
N 1.0462 0.8241 1.9814
C 0.0758 0.5607 -1.4877
C -0.7670 0.0340 -0.3198
C 1.3258 -1.7248 3.8831
C 2.7482 -2.4361 5.6960
H 0.1379 1.9658 -3.0830
H -2.4436 -1.1713 0.1844
C -1.8959 -1.7725 -1.8140
H -2.0396 -0.1798 -4.9288
C 1.3657 -0.2782 1.0839
H 1.9562 1.5681 -1.7879
H -2.7253 1.1381 -2.6502

Harmonic vibrations (cm^-1): 21, 28, 38, 60, 74, 92, 98, 127, 142, 161, 191, 196, 210, 216, 237, 266, 276, 305, 333, 344, 358, 375, 383, 409, 422, 441, 454, 481, 495, 537, 566, 609, 626, 666, 703, 712, 724, 750, 762, 767, 794, 816, 825, 863, 866, 883, 891, 906, 919, 925, 937, 949, 958, 970, 974, 991, 992, 996, 1009, 1017, 1025, 1050, 1054, 1062, 1082, 1098, 1102, 1117, 1127, 1132, 1145, 1155, 1171, 1174, 1192, 1201, 1218, 1225, 1229, 1249, 1270, 1282, 1282, 1304, 1311, 1317, 1321, 1338, 1351, 1355, 1357, 1362, 1374, 1375, 1383, 1384, 1391, 1392, 1397, 1402, 1406, 1422, 1425, 1473, 1476, 1481, 1483, 1489, 1490, 1493, 1494, 1497, 1502, 1512, 1530, 1626, 1649, 1687, 3003, 3008, 3010, 3014, 3018, 3022, 3027, 3030, 3031, 3032, 3036, 3039, 3051, 3060, 3061, 3064, 3069, 3074, 3075, 3080, 3082, 3091, 3127, 3143, 3173, 3184, 3195, 3206, 3212
Zero-point energy: 12.352 eV
Entropy at 298.15 K (vibrations below 60 cm^-1 counted as 60): 624.2 J/(mol K)
Rotational constants (GHz): 0.680, 0.100, 0.092